## Calculated enthalpies of isomers (isolated molecules, 298.15 K, machine-learned potential, ±0.3 kcal/mol)

### C9H17N5O4S4

isomer                                                                 ΔH relative to the lowest isomer listed (kcal/mol)
C[C@@](N)(Nc1cnsn1)[C@H]1[C@@H](S(C)(=O)=O)[C@@H](S)[C@@H]1S(N)(=O)=O  5.7
C[C@@](N)(Nc1cnsn1)[C@@H]1[C@@H](S(C)(=O)=O)[C@@H](S)[C@H]1S(N)(=O)=O  6.3
C[C@@](N)(Nc1cnsn1)[C@@H]1[C@H](S(C)(=O)=O)[C@H](S)[C@H]1S(N)(=O)=O    5.4
C[C@@](N)(Nc1cnsn1)[C@@H]1[C@@H](S(C)(=O)=O)[C@H](S)[C@H]1S(N)(=O)=O   0.0

### C11H13BN2O4S2

isomer                                              ΔH relative to the lowest isomer listed (kcal/mol)
O=S(=O)(C#COB(O)c1ccsn1)N[C@@H]1CC[C@@H]2C[C@@H]21  0.0
O=S(=O)(C#COB(O)c1ccsn1)N[C@@H]1CC[C@H]2C[C@H]21    0.8

### C7H11NO2

isomer                    ΔH relative to the lowest isomer listed (kcal/mol)
C=C[C@@H](O/C=C\N)C(C)=O  0.0
C=C[C@@H](O/C=C/N)C(C)=O  3.7

### C16H23N3O2S

isomer                                                         ΔH relative to the lowest isomer listed (kcal/mol)
N#C[C@@]1([C@@H](CCO)Nc2cc(N)cs2)C[C@H]2CCC[C@@H](O)[C@H]21    4.9
N#C[C@@]1([C@@H](CCO)Nc2cc(N)cs2)C[C@@H]2CCC[C@H](O)[C@@H]21   5.6
N#C[C@@]1([C@@H](CCO)Nc2cc(N)cs2)C[C@H]2CCC[C@@H](O)[C@@H]21   7.3
N#C[C@@]1([C@@H](CCO)Nc2cc(N)cs2)C[C@@H]2CCC[C@@H](O)[C@@H]21  0.0